## Calculated electron affinities of radicals (gas phase, 298.15 K, ±0.02 eV)

radical	anion	electron affinity (eV)
[CH2]C(=O)Nc1cc(C=C)no1	C=Cc1cc(NC([CH2-])=O)on1	2.300
[CH2]S(=O)(=O)c1cc(C=C)on1	C=Cc1cc(S([CH2-])(=O)=O)no1	2.665
C=Cc1cc([O])no1	C=Cc1cc([O-])no1	2.743
C=Cc1cc([N]C(C)=O)on1	C=Cc1cc([N-]C(C)=O)on1	3.152